Bond dissociation enthalpy by substituent (computed, gas phase, 298.15 K, machine-learned potential, ±2 kJ/mol)

substituent: molecule | product | bond dissociation enthalpy (kJ/mol)
trifluoromethoxy: COC(O)(CF)OC(F)(F)F | COC(O)([CH]F)OC(F)(F)F + [H] | 427
H: COC(O)CF | COC(O)[CH]F + [H] | 426
methyl: COC(C)(O)CF | COC(C)(O)[CH]F + [H] | 424
methylsulfonyl: COC(O)(CF)S(C)(=O)=O | COC(O)([CH]F)S(C)(=O)=O + [H] | 418
chloro: COC(O)(Cl)CF | COC(O)(Cl)[CH]F + [H] | 424
formyl: COC(O)(C=O)CF | COC(O)([CH]F)C=O + [H] | 417

trimethylsilyl: CC#Cc1ccc([Si](C)(C)C)[nH]1 | CC#Cc1c[c]c([Si](C)(C)C)[nH]1 + [H] | 496
silyl: CC#Cc1ccc([SiH3])[nH]1 | CC#Cc1c[c]c([SiH3])[nH]1 + [H] | 496
ethyl: CC#Cc1ccc(CC)[nH]1 | CC#Cc1c[c]c(CC)[nH]1 + [H] | 499
oxiranyl: CC#Cc1ccc(C2CO2)[nH]1 | CC#Cc1c[c]c(C2CO2)[nH]1 + [H] | 500
H: CC#Cc1ccc[nH]1 | CC#Cc1c[c]c[nH]1 + [H] | 500
allyl: C=CCc1ccc(C#CC)[nH]1 | C=CCc1[c]cc(C#CC)[nH]1 + [H] | 499
nitro: CC#Cc1ccc([N+](=O)[O-])[nH]1 | CC#Cc1c[c]c([N+](=O)[O-])[nH]1 + [H] | 509

4-methylphenyl: Cc1ccc(NC(=S)NCl)cc1 | Cc1ccc(N[C]=S)cc1 + [NH]Cl | 317
cyclobutyl: S=C(NCl)NC1CCC1 | S=[C]NC1CCC1 + [NH]Cl | 329
cyanomethyl: N#CCNC(=S)NCl | N#CCN[C]=S + [NH]Cl | 329
methoxymethyl: COCNC(=S)NCl | COCN[C]=S + [NH]Cl | 327
vinyl: C=CNC(=S)NCl | C=CN[C]=S + [NH]Cl | 329
H: NC(=S)NCl | N[C]=S + [NH]Cl | 330
propargyl: C#CCNC(=S)NCl | C#CCN[C]=S + [NH]Cl | 327